Deprotonation enthalpies of C=CCOC(=S)CC#N, computed (gas phase, 298.15 K, ±2 kJ/mol)

{"ion_formed": "C=CCOC(=S)[CH-]C#N", "atom": "C", "deprotonation_enthalpy_kj_per_mol": 1369.9}